## Computed effects of one substituent (isolated molecules, 298.15 K, from a machine-learned potential, ±2 kJ/mol)

### Bond dissociation enthalpy

| substituent | molecule | product | bond dissociation enthalpy (kJ/mol) |
| --- | --- | --- | --- |
| phenyl | CCc1ccc2cc(-c3ccccc3)oc2c1 | CCc1ccc2[c]c(-c3ccccc3)oc2c1 + [H] | 501 |
| tert-butyl | CCc1ccc2cc(C(C)(C)C)oc2c1 | CCc1ccc2[c]c(C(C)(C)C)oc2c1 + [H] | 501 |
| isopropyl | CCc1ccc2cc(C(C)C)oc2c1 | CCc1ccc2[c]c(C(C)C)oc2c1 + [H] | 501 |
| ethyl | CCc1ccc2cc(CC)oc2c1 | CCc1ccc2[c]c(CC)oc2c1 + [H] | 502 |
| aminomethyl | CCc1ccc2cc(CN)oc2c1 | CCc1ccc2[c]c(CN)oc2c1 + [H] | 502 |
| methyl | CCc1ccc2cc(C)oc2c1 | CCc1ccc2[c]c(C)oc2c1 + [H] | 502 |
| H | CCc1ccc2ccoc2c1 | CCc1ccc2[c]coc2c1 + [H] | 502 |
| vinyl | C=Cc1cc2ccc(CC)cc2o1 | C=Cc1[c]c2ccc(CC)cc2o1 + [H] | 502 |
| hydroxymethyl | CCc1ccc2cc(CO)oc2c1 | CCc1ccc2[c]c(CO)oc2c1 + [H] | 503 |
| cyclopropyl | CCc1ccc2cc(C3CC3)oc2c1 | CCc1ccc2[c]c(C3CC3)oc2c1 + [H] | 503 |
| methylthio | CCc1ccc2cc(SC)oc2c1 | CCc1ccc2[c]c(SC)oc2c1 + [H] | 504 |
| mercapto | CCc1ccc2cc(S)oc2c1 | CCc1ccc2[c]c(S)oc2c1 + [H] | 504 |
| dimethylamino | CCc1ccc2cc(N(C)C)oc2c1 | CCc1ccc2[c]c(N(C)C)oc2c1 + [H] | 504 |
| benzyl | CCc1ccc2cc(Cc3ccccc3)oc2c1 | CCc1ccc2[c]c(Cc3ccccc3)oc2c1 + [H] | 504 |
| ethynyl | C#Cc1cc2ccc(CC)cc2o1 | C#Cc1[c]c2ccc(CC)cc2o1 + [H] | 504 |
| formyl | CCc1ccc2cc(C=O)oc2c1 | CCc1ccc2[c]c(C=O)oc2c1 + [H] | 505 |
| amino | CCc1ccc2cc(N)oc2c1 | CCc1ccc2[c]c(N)oc2c1 + [H] | 505 |
| carboxy | CCc1ccc2cc(C(=O)O)oc2c1 | CCc1ccc2[c]c(C(=O)O)oc2c1 + [H] | 506 |
| methoxycarbonyl | CCc1ccc2cc(C(=O)OC)oc2c1 | CCc1ccc2[c]c(C(=O)OC)oc2c1 + [H] | 506 |
| methoxy | CCc1ccc2cc(OC)oc2c1 | CCc1ccc2[c]c(OC)oc2c1 + [H] | 506 |
| acetoxy | CCc1ccc2cc(OC(C)=O)oc2c1 | CCc1ccc2[c]c(OC(C)=O)oc2c1 + [H] | 506 |
| acetyl | CCc1ccc2cc(C(C)=O)oc2c1 | CCc1ccc2[c]c(C(C)=O)oc2c1 + [H] | 506 |
| cyano | CCc1ccc2cc(C#N)oc2c1 | CCc1ccc2[c]c(C#N)oc2c1 + [H] | 506 |
| trifluoromethyl | CCc1ccc2cc(C(F)(F)F)oc2c1 | CCc1ccc2[c]c(C(F)(F)F)oc2c1 + [H] | 507 |
| bromo | CCc1ccc2cc(Br)oc2c1 | CCc1ccc2[c]c(Br)oc2c1 + [H] | 507 |
| chloro | CCc1ccc2cc(Cl)oc2c1 | CCc1ccc2[c]c(Cl)oc2c1 + [H] | 507 |
| carbamoyl | CCc1ccc2cc(C(N)=O)oc2c1 | CCc1ccc2[c]c(C(N)=O)oc2c1 + [H] | 508 |
| acetamido | CCc1ccc2cc(NC(C)=O)oc2c1 | CCc1ccc2[c]c(NC(C)=O)oc2c1 + [H] | 509 |
| methylsulfonyl | CCc1ccc2cc(S(C)(=O)=O)oc2c1 | CCc1ccc2[c]c(S(C)(=O)=O)oc2c1 + [H] | 509 |
| hydroxy | CCc1ccc2cc(O)oc2c1 | CCc1ccc2[c]c(O)oc2c1 + [H] | 509 |
| fluoro | CCc1ccc2cc(F)oc2c1 | CCc1ccc2[c]c(F)oc2c1 + [H] | 510 |
| nitro | CCc1ccc2cc([N+](=O)[O-])oc2c1 | CCc1ccc2[c]c([N+](=O)[O-])oc2c1 + [H] | 511 |

| substituent | molecule | product | bond dissociation enthalpy (kJ/mol) |
| --- | --- | --- | --- |
| formyl | O=CCNCBr | O=C[CH]NCBr + [H] | 328 |
| acetyl | CC(=O)CNCBr | CC(=O)[CH]NCBr + [H] | 335 |
| vinyl | C=CCNCBr | C=C[CH]NCBr + [H] | 339 |
| carboxy | O=C(O)CNCBr | O=C(O)[CH]NCBr + [H] | 346 |
| ethynyl | C#CCNCBr | C#C[CH]NCBr + [H] | 346 |
| methoxycarbonyl | COC(=O)CNCBr | COC(=O)[CH]NCBr + [H] | 348 |
| phenyl | BrCNCc1ccccc1 | BrCN[CH]c1ccccc1 + [H] | 349 |
| nitro | O=[N+]([O-])CNCBr | O=[N+]([O-])[CH]NCBr + [H] | 355 |
| cyano | N#CCNCBr | N#C[CH]NCBr + [H] | 356 |
| carbamoyl | NC(=O)CNCBr | NC(=O)[CH]NCBr + [H] | 370 |
| methylsulfonyl | CS(=O)(=O)CNCBr | CS(=O)(=O)[CH]NCBr + [H] | 379 |
| methylthio | CSCNCBr | CS[CH]NCBr + [H] | 380 |
| mercapto | SCNCBr | S[CH]NCBr + [H] | 380 |
| amino | NCNCBr | N[CH]NCBr + [H] | 384 |
| dimethylamino | CN(C)CNCBr | CN(C)[CH]NCBr + [H] | 385 |
| hydroxymethyl | OCCNCBr | OC[CH]NCBr + [H] | 387 |
| aminomethyl | NCCNCBr | NC[CH]NCBr + [H] | 388 |
| cyclopropyl | BrCNCC1CC1 | BrCN[CH]C1CC1 + [H] | 389 |
| benzyl | BrCNCCc1ccccc1 | BrCN[CH]Cc1ccccc1 + [H] | 390 |
| methyl | CCNCBr | C[CH]NCBr + [H] | 391 |
| acetamido | CC(=O)NCNCBr | CC(=O)N[CH]NCBr + [H] | 391 |
| ethyl | CCCNCBr | CC[CH]NCBr + [H] | 392 |
| chloro | ClCNCBr | Cl[CH]NCBr + [H] | 393 |
| isopropyl | CC(C)CNCBr | CC(C)[CH]NCBr + [H] | 393 |
| trifluoromethyl | FC(F)(F)CNCBr | FC(F)(F)[CH]NCBr + [H] | 393 |
| methoxy | COCNCBr | CO[CH]NCBr + [H] | 394 |
| tert-butyl | CC(C)(C)CNCBr | CC(C)(C)[CH]NCBr + [H] | 394 |
| bromo | BrCNCBr | Br[CH]NCBr + [H] | 396 |
| H | CNCBr | [CH2]NCBr + [H] | 396 |
| hydroxy | OCNCBr | O[CH]NCBr + [H] | 403 |
| fluoro | FCNCBr | F[CH]NCBr + [H] | 409 |
| acetoxy | CC(=O)OCNCBr | CC(=O)O[CH]NCBr + [H] | 413 |

### Deprotonation enthalpy

| substituent | molecule | product | deprotonation enthalpy (kJ/mol) |
| --- | --- | --- | --- |
| cyano | CC(=O)OC(CC#N)c1ccco1 | [CH2-]C(=O)OC(CC#N)c1ccco1 | 1504 |
| hydroxy | CC(=O)OC(CO)c1ccco1 | [CH2-]C(=O)OC(CO)c1ccco1 | 1511 |
| formyl | CC(=O)OC(CC=O)c1ccco1 | [CH2-]C(=O)OC(CC=O)c1ccco1 | 1513 |
| chloro | CC(=O)OC(CCl)c1ccco1 | [CH2-]C(=O)OC(CCl)c1ccco1 | 1518 |
| 4-methylphenyl | CC(=O)OC(Cc1ccc(C)cc1)c1ccco1 | [CH2-]C(=O)OC(Cc1ccc(C)cc1)c1ccco1 | 1523 |
| isopropenyl | C=C(C)CC(OC(C)=O)c1ccco1 | C=C(C)CC(OC([CH2-])=O)c1ccco1 | 1536 |
| H | CC(=O)OC(C)c1ccco1 | [CH2-]C(=O)OC(C)c1ccco1 | 1540 |